# Calculated bond dissociation enthalpies of NCCCCCCO (gas phase, 298.15 K, ±1.9 kJ/mol)

bond: radicals formed | bond dissociation enthalpy (kJ/mol)
C-N: [NH2] (amino radical) + [CH2]CCCCCO | 366.8
C-C: [CH2]N + [CH2]CCCCO | 351.9
C-C: [CH2]CN + [CH2]CCCO | 382.6
C-C: [CH2]CCN + [CH2]CCO | 381.1
C-C: [CH2]CCCN + [CH2]CO | 382.8
C-C: [CH2]CCCCN + [CH2]O | 370.6
C-O: [CH2]CCCCCN + [OH] (hydroxyl radical) | 404.6
N-H: [NH]CCCCCCO + [H] (hydrogen atom) | 425.1
C-H: N[CH]CCCCCO + [H] (hydrogen atom) | 388.5
C-H: NC[CH]CCCCO + [H] (hydrogen atom) | 411.2
C-H: NCC[CH]CCCO + [H] (hydrogen atom) | 403.6
C-H: NCCC[CH]CCO + [H] (hydrogen atom) | 404.5
C-H: NCCCC[CH]CO + [H] (hydrogen atom) | 413.5
C-H: NCCCCC[CH]O + [H] (hydrogen atom) | 392.0
O-H: NCCCCCC[O] + [H] (hydrogen atom) | 447.2